Calculated positions (pm), relaxed molecules. Atoms in the order of the SMILES, hydrogens last

atom x y z
P1 201.9 -319.0 41.5
C2 83.3 -186.2 76.8
C3 59.7 -80.1 -1.1
C4 -46.5 20.9 23.1
C5 -145.7 53.8 -91.6
C6 -142.3 201.4 -46.5
C7 -7.8 171.0 22.9
H8 277.3 -249.8 -55.8
H9 293.3 -292.4 146.0
H10 20.4 -201.8 164.0
H11 121.2 -64.2 -89.4
H12 -101.8 -3.1 114.1
H13 -241.1 1.5 -92.5
H14 -97.1 41.3 -188.3
H15 -143.9 278.2 -123.4
H16 -220.4 222.1 26.4
H17 13.4 217.8 118.7
H18 76.0 188.4 -44.8

SMILES: P/C=C/C1CCC1

---

atom x y z
C1 261.4 91.7 -50.6
C2 137.9 96.0 -139.3
N3 13.5 79.8 -66.0
C4 -28.0 187.7 20.4
C5 -30.6 -45.6 -39.5
C6 -120.8 -82.6 54.1
C7 -159.0 -224.1 60.6
N8 -249.2 -255.3 159.3
O9 -113.3 -311.0 -12.3
H10 259.2 171.6 23.5
H11 267.0 -3.4 2.2
H12 351.7 103.7 -110.2
H13 133.2 190.7 -193.2
H14 142.3 16.7 -213.8
H15 9.3 175.8 122.6
H16 9.2 281.7 -19.7
H17 -136.8 192.1 24.1
H18 10.1 -123.7 -102.5
H19 -164.3 -12.5 123.9
H20 -304.0 -182.6 201.3
H21 -289.3 -347.1 154.8

SMILES: CCN(C)/C=C/C(N)=O

---

atom x y z
F1 179.8 148.4 -7.9
C2 41.1 133.6 -15.7
C3 -2.0 23.2 78.0
C4 52.5 -112.0 38.1
C5 0.8 -237.1 112.6
C6 3.0 -312.8 -22.0
C7 2.0 -175.9 -93.5
C8 -20.9 265.8 18.0
C9 -51.5 362.5 -86.8
O10 -154.6 281.2 -29.2
H11 17.0 108.1 -119.2
H12 29.6 49.4 179.4
H13 -111.4 20.4 77.4
H14 161.6 -110.5 38.9
H15 60.5 -276.1 194.7
H16 -101.5 -221.5 147.2
H17 -78.5 -381.6 -42.9
H18 97.8 -364.3 -36.9
H19 -100.0 -143.6 -115.1
H20 62.7 -164.2 -183.0
H21 -3.9 301.4 119.1
H22 -57.6 467.6 -62.2
H23 -26.5 338.3 -189.3

SMILES: F[C@@H](CC1CCC1)[C@H]1CO1

---

atom x y z
C1 -161.2 -266.6 89.7
S2 -207.8 -110.3 12.8
C3 -68.2 -94.3 -102.5
O4 -64.0 -200.9 -195.2
C5 -77.9 38.1 -171.1
C6 -11.7 149.8 -137.9
C7 77.4 167.0 -24.0
C8 75.7 108.2 100.3
C9 180.7 153.3 184.3
C10 260.5 246.0 123.5
S11 208.1 279.2 -35.7
H12 -146.3 -342.9 13.7
H13 -243.1 -295.8 155.0
H14 -70.6 -254.8 148.8
H15 24.6 -101.5 -45.5
H16 -150.5 -206.2 -236.8
H17 -142.5 40.2 -258.2
H18 -23.8 236.2 -202.2
H19 -1.8 39.6 131.2
H20 195.8 119.4 285.6
H21 346.7 296.3 163.8

SMILES: CS[C@@H](O)/C=C\c1cccs1

---

atom x y z
C1 97.5 -300.8 -88.5
S2 110.7 -141.2 -169.9
O3 -14.2 -121.7 -247.4
C4 93.9 -43.8 -19.7
C5 34.3 91.1 -37.9
C6 -18.6 110.4 100.8
C7 -133.2 206.1 118.6
O8 -88.9 339.3 138.2
C9 -44.4 -17.8 28.7
H10 104.8 -376.7 -165.9
H11 179.5 -311.8 -17.6
H12 1.1 -306.5 -38.3
H13 176.4 -59.2 49.7
H14 8.4 140.5 -130.0
H15 52.8 109.9 182.9
H16 -200.3 198.8 32.3
H17 -190.2 180.9 207.7
H18 -33.6 363.2 63.6
H19 -136.3 -60.4 -7.1

SMILES: C[S@@](=O)[C@H]1[C@@H]2[C@@H](CO)[C@@H]21

---

atom x y z
C1 -318.8 -109.0 78.4
C2 -324.8 15.3 31.7
O3 -228.5 112.3 37.0
C4 -104.9 78.3 89.7
C5 -7.1 182.9 47.7
C6 93.9 160.1 -36.9
Si7 140.2 0.3 -124.7
C8 283.6 42.0 -236.6
C9 192.8 -130.6 -2.2
C10 -4.0 -60.6 -226.8
O11 -121.7 79.2 233.6
C12 -36.8 4.7 305.2
F13 -68.4 16.7 432.7
F14 90.9 40.9 289.9
F15 -42.8 -125.8 273.2
H16 -404.4 -172.7 62.6
H17 -235.0 -149.4 132.6
H18 -411.8 53.9 -19.2
H19 -75.5 -22.2 58.9
H20 -26.0 280.8 90.3
H21 155.5 246.8 -59.8
H22 368.4 79.3 -178.9
H23 256.1 118.7 -309.1
H24 316.9 -45.9 -291.8
H25 110.5 -165.2 60.5
H26 270.9 -93.0 64.1
H27 232.5 -217.3 -55.2
H28 -34.7 15.0 -299.1
H29 -91.1 -85.1 -165.7
H30 23.9 -150.5 -282.0

SMILES: C=CO[C@@H](/C=C\[Si](C)(C)C)OC(F)(F)F

---

atom x y z
C1 193.1 -220.0 173.0
C2 62.1 -260.3 235.0
O3 37.4 -374.2 267.5
C4 -41.3 -149.5 252.1
C5 -116.7 -133.6 123.2
C6 -101.6 -36.1 32.0
C7 -7.1 75.1 44.3
N8 17.5 167.9 -40.1
C9 -54.2 172.2 -167.2
C10 -61.8 317.3 -211.9
C11 21.2 87.1 -268.4
H12 244.9 -150.8 239.6
H13 254.9 -307.5 155.7
H14 175.5 -167.3 79.2
H15 -109.6 -180.6 330.9
H16 8.0 -57.1 281.6
H17 -187.4 -212.8 101.9
H18 -162.0 -41.4 -57.4
H19 51.9 78.7 135.6
H20 -156.2 133.9 -156.9
H21 -115.8 325.5 -306.2
H22 -112.7 378.0 -137.3
H23 38.7 357.0 -225.3
H24 22.3 -17.7 -238.5
H25 124.3 121.6 -275.9
H26 -25.2 94.6 -366.8

SMILES: CC(=O)C/C=C\C=N/C(C)C

---

atom x y z
O1 75.8 195.7 -123.6
C2 28.2 92.7 -83.9
C3 79.9 8.6 32.6
C4 101.8 93.7 155.3
F5 159.6 16.4 254.9
C6 -21.5 -105.0 47.3
C7 -81.4 -120.4 -93.3
C8 -93.7 22.1 -143.7
Cl9 -236.6 102.7 -70.9
H10 176.8 -30.8 0.6
H11 7.0 131.6 193.7
H12 168.4 176.9 133.5
H13 23.8 -196.9 83.7
H14 -99.5 -76.0 117.6
H15 -176.1 -173.6 -94.7
H16 -11.2 -173.2 -158.3
H17 -101.1 35.3 -251.0

SMILES: O=C1[C@@H](CF)CC[C@H]1Cl